**Calculated enthalpies of isomers (gas phase, 298.15 K)**

**C16H26N2OSi (±0.3 kcal/mol)**

isomer: enthalpy above the lowest of these (kcal/mol)
CCOC[Si](C)(C)[C@H]1CC[C@H](C)[C@@H]2c3ncncc3[C@@H]21: 0.5
CCOC[Si](C)(C)[C@H]1CC[C@H](C)[C@@H]2c3ncncc3[C@H]21: 11.1
CCOC[Si](C)(C)[C@H]1CC[C@@H](C)[C@H]2c3ncncc3[C@H]21: 0.0
CCOC[Si](C)(C)[C@H]1CC[C@H](C)[C@H]2c3ncncc3[C@H]21: 0.5

**C11H13F3N4O2S (±0.3 kcal/mol)**

CC(=O)N[C@]1(OC(F)(F)F)SC[C@H](C#N)CCCN1C#N: 0.0
CC(=O)N[C@]1(OC(F)(F)F)SC[C@@H](C#N)CCCN1C#N: 2.5

**C7H13NSi (±0.19 kcal/mol)**

C#C[C@H]1N[C@@H]1[Si](C)(C)C: 0.0
C#C[C@H]1N[C@H]1[Si](C)(C)C: 0.5

**C7H7NO2S (±0.5 kcal/mol)**

O=[N+]([O-])c1cscc1C1CC1: 89.0
CC(=O)Nc1ccc(C=O)s1: 0.0